Calculated positions (Å), relaxed molecules. Atoms in no particular order

atom x y z
H1 0.808 0.810 -1.662
N2 -0.877 2.708 1.533
H3 2.192 -0.472 1.547
C4 0.956 0.323 -0.695
N5 -1.032 5.062 1.772
C6 -0.449 -1.647 -1.360
C7 -0.147 0.792 0.248
C8 1.985 -1.524 1.401
H9 -1.398 -1.656 0.573
H10 1.644 -1.427 -1.701
H11 -2.297 0.652 0.453
H12 2.291 -2.196 2.189
H13 0.000 0.380 1.249
H14 -2.520 -1.511 -0.771
C15 1.388 -1.987 0.303
C16 -1.526 0.326 -0.245
C17 -0.147 2.290 0.375
H18 -0.464 -2.734 -1.464
N19 -0.936 3.953 1.620
H20 -0.642 -1.228 -2.352
H21 1.216 -3.057 0.226
H22 -1.731 0.800 -1.210
H23 1.930 0.657 -0.333
O24 0.364 3.066 -0.394
C25 -1.544 -1.189 -0.406
C26 0.940 -1.191 -0.896

Bonds of each atom but hydrogen, with their lengths:
N2: C17 1.431, N19 1.249
C4: H1 1.093, C7 1.525, H23 1.091, C26 1.527
N5: N19 1.123
C6: H18 1.092, H20 1.094, C25 1.523, C26 1.534
C7: C4 1.525, H13 1.092, C16 1.537, C17 1.503
C8: H3 1.082, H12 1.080, C15 1.333
C15: C8 1.333, H21 1.086, C26 1.507
C16: C7 1.537, H11 1.090, H22 1.094, C25 1.524
C17: N2 1.431, C7 1.503, O24 1.206
N19: N2 1.249, N5 1.123
O24: C17 1.206
C25: C6 1.523, H9 1.094, H14 1.091, C16 1.524
C26: C4 1.527, C6 1.534, H10 1.095, C15 1.507

Double bonds: N2=N19, N5=N19, C8=C15, C17=O24

SMILES: C=C[C@H]1CCC[C@H](C(=O)N=[N+]=[N-])C1

Atoms in the order of the SMILES: C8, C15, C26, C6, C25, C16, C7, C17, O24, N2, N19, N5, C4

---

atom x y z
H1 -0.826 0.638 -1.880
H2 0.947 0.682 2.235
C3 0.072 0.038 2.178
C4 -1.809 -0.780 0.723
H5 2.098 -0.032 -2.522
O6 2.270 1.404 0.136
H7 0.389 -0.987 2.383
H8 1.365 1.583 -2.615
H9 -0.201 -0.957 -2.339
C10 1.367 0.640 -2.075
H11 -2.544 -0.502 1.479
C12 0.409 -0.236 -0.288
C13 0.010 -0.052 -1.779
H14 -0.901 1.157 0.635
H15 -2.288 -0.721 -0.253
H16 -0.630 0.332 2.958
H17 0.813 -1.240 -0.114
C18 -0.584 0.122 0.805
C19 1.567 0.731 -0.565
H20 -1.525 -1.819 0.898

Bonds of each atom but hydrogen, with their lengths:
C3: H2 1.088, H7 1.092, H16 1.090, C18 1.524
C4: H11 1.090, H15 1.089, C18 1.523, H20 1.091
O6: C19 1.199
C10: H5 1.089, H8 1.087, C13 1.552, C19 1.526
C12: C13 1.554, H17 1.096, C18 1.519, C19 1.534
C13: H1 1.089, H9 1.085, C10 1.552, C12 1.554
C18: C3 1.524, C4 1.523, C12 1.519, H14 1.096
C19: O6 1.199, C10 1.526, C12 1.534

Double bond: O6=C19

SMILES: CC(C)[C@H]1CCC1=O

Atoms in the order of the SMILES: C3, C18, C4, C12, C13, C10, C19, O6

---

atom x y z
H1 1.827 -2.733 0.619
C2 0.179 2.412 2.129
H3 2.593 -2.377 -0.943
C4 1.390 1.669 2.610
H5 0.456 -1.013 1.375
H6 2.664 0.000 2.475
C7 1.779 0.500 2.099
H8 -0.393 2.778 2.983
O9 2.045 -0.738 0.096
H10 -0.621 -0.529 -4.200
C11 -0.699 1.541 1.238
C12 1.067 -0.192 0.973
H13 0.817 1.493 -0.275
C14 -0.931 -0.563 -3.166
C15 -1.778 -0.684 -0.519
H16 0.837 -2.202 -0.761
H17 1.973 2.120 3.403
H18 0.636 0.698 -2.432
C19 -0.242 0.123 -2.172
C20 0.153 0.780 0.222
C21 1.801 -2.084 -0.261
H22 -3.356 -1.965 -1.259
H23 0.501 3.302 1.579
H24 -1.443 2.147 0.720
C25 -0.649 0.074 -0.839
C26 -2.481 -1.378 -1.497
H27 -2.116 -0.743 0.506
C28 -2.041 -1.302 -2.805
H29 -1.245 0.830 1.863
F30 -2.718 -1.967 -3.758

Bonds of each atom but hydrogen, with their lengths:
C2: C4 1.500, H8 1.091, C11 1.524, H23 1.095
C4: C2 1.500, C7 1.334, H17 1.083
C7: C4 1.334, H6 1.084, C12 1.501
O9: C12 1.423, C21 1.414
C11: C2 1.524, C20 1.529, H24 1.090, H29 1.093
C12: H5 1.100, C7 1.501, O9 1.423, C20 1.531
C14: H10 1.080, C19 1.390, C28 1.381
C15: C25 1.397, C26 1.390, H27 1.081
C19: C14 1.390, H18 1.081, C25 1.395
C20: C11 1.529, C12 1.531, H13 1.094, C25 1.506
C21: H1 1.094, H3 1.085, O9 1.414, H16 1.092
C25: C15 1.397, C19 1.395, C20 1.506
C26: C15 1.390, H22 1.080, C28 1.382
C28: C14 1.381, C26 1.382, F30 1.345
F30: C28 1.345

Double bond: C4=C7
Aromatic bonds: C14:C19, C14:C28, C15:C25, C15:C26, C19:C25, C26:C28

SMILES: CO[C@H]1C=CCC[C@@H]1c1ccc(F)cc1

Atoms in the order of the SMILES: C21, O9, C12, C7, C4, C2, C11, C20, C25, C15, C26, C28, F30, C14, C19

---

atom x y z
H1 0.440 3.150 -0.904
H2 -0.969 2.008 2.229
C3 0.967 -2.307 -0.194
H4 -2.462 -1.068 -1.532
N5 -0.637 -0.542 -0.698
C6 -1.570 -1.552 -1.143
H7 0.380 -3.103 -0.620
O8 2.164 -2.784 0.260
H9 0.110 1.637 -1.766
H10 -0.225 3.373 1.390
H11 -2.220 0.733 -0.336
H12 3.292 -1.049 0.182
C13 -1.255 0.476 0.132
H14 2.502 -1.378 1.740
C15 -0.906 2.531 1.276
H16 1.178 -0.248 0.273
H17 3.882 -2.374 1.213
H18 -1.121 -2.137 -1.944
C19 0.568 -1.026 -0.159
N20 -0.399 1.636 0.255
C21 3.000 -1.836 0.882
H22 -1.863 -2.241 -0.338
H23 -1.461 0.106 1.146
H24 -1.226 2.737 -1.364
H25 -1.904 2.930 1.032
C26 -0.265 2.328 -1.015

Bonds of each atom but hydrogen, with their lengths:
C3: H7 1.077, O8 1.366, C19 1.342
N5: C6 1.445, C13 1.452, C19 1.406
C6: H4 1.087, N5 1.445, H18 1.089, H22 1.099
O8: C3 1.366, C21 1.409
C13: N5 1.452, H11 1.103, N20 1.447, H23 1.099
C15: H2 1.089, H10 1.089, N20 1.449, H25 1.102
C19: C3 1.342, N5 1.406, H16 1.079
N20: C13 1.447, C15 1.449, C26 1.452
C21: O8 1.409, H12 1.093, H14 1.093, H17 1.085
C26: H1 1.089, H9 1.087, N20 1.452, H24 1.101

Double bond: C3=C19

SMILES: CO/C=C/N(C)CN(C)C

Atoms in the order of the SMILES: C21, O8, C3, C19, N5, C6, C13, N20, C15, C26

---

atom x y z
H1 -1.546 -3.326 0.704
H2 0.160 1.246 -1.173
H3 4.232 0.474 -0.307
O4 -0.998 -1.442 0.260
C5 -1.112 1.648 0.502
O6 2.172 1.656 0.543
H7 3.942 -0.804 0.898
H8 0.107 -3.193 0.066
H9 -0.919 -1.925 -2.157
H10 -3.092 0.792 0.654
H11 -0.720 3.413 -0.699
C12 1.108 -0.436 0.959
H13 0.631 0.008 1.830
H14 -2.355 2.763 -0.877
H15 -2.630 1.803 2.025
C16 -0.586 0.707 -0.586
C17 3.513 -0.250 0.061
C18 0.060 -0.604 -0.147
C19 -0.636 -2.733 0.719
H20 -1.916 3.660 0.576
C21 -1.548 2.949 -0.164
O22 0.783 -1.206 -1.209
H23 -0.140 -0.537 -2.951
C24 0.036 -1.454 -2.389
H25 -1.974 0.169 1.855
H26 -0.287 1.889 1.174
H27 3.257 -0.973 -0.713
H28 -1.413 0.453 -1.253
H29 -0.252 -2.704 1.741
C30 -2.264 1.064 1.311
H31 1.488 -1.423 1.218
H32 0.635 -2.130 -2.992
C33 2.262 0.447 0.517

Bonds of each atom but hydrogen, with their lengths:
O4: C18 1.410, C19 1.417
C5: C16 1.532, C21 1.525, H26 1.091, C30 1.524
O6: C33 1.213
C12: H13 1.088, C18 1.533, H31 1.089, C33 1.519
C16: H2 1.092, C5 1.532, C18 1.526, H28 1.092
C17: H3 1.085, H7 1.092, H27 1.090, C33 1.503
C18: O4 1.410, C12 1.533, C16 1.526, O22 1.419
C19: H1 1.086, O4 1.417, H8 1.091, H29 1.092
C21: C5 1.525, H11 1.090, H14 1.093, H20 1.090
O22: C18 1.419, C24 1.418
C24: H9 1.090, O22 1.418, H23 1.090, H32 1.086
C30: C5 1.524, H10 1.091, H15 1.091, H25 1.087
C33: O6 1.213, C12 1.519, C17 1.503

Double bond: O6=C33

SMILES: COC(CC(C)=O)(CC(C)C)OC

Atoms in the order of the SMILES: C19, O4, C18, C12, C33, C17, O6, C16, C5, C21, C30, O22, C24

---

atom x y z
C1 -1.810 0.816 -0.736
S2 -0.345 -1.459 -0.783
C3 2.307 -0.966 -0.597
H4 3.608 -1.405 -1.857
H5 -2.668 0.181 -0.545
H6 0.940 -1.163 3.646
C7 -2.049 2.238 -0.897
C8 1.060 -1.647 2.689
H9 0.292 0.883 -0.998
H10 0.932 0.129 1.569
O11 2.949 -1.884 -1.339
H12 -3.405 3.857 -0.935
C13 -3.265 2.793 -0.816
C14 1.051 -0.946 1.557
C15 -0.585 0.273 -0.823
H16 -4.143 2.189 -0.634
C17 1.191 -1.579 0.213
H18 1.179 -2.723 2.684
H19 -1.184 2.862 -1.085
O20 2.586 0.205 -0.608
H21 1.359 -2.652 0.297

Bonds of each atom but hydrogen, with their lengths:
C1: H5 1.084, C7 1.451, C15 1.343
S2: C15 1.749, C17 1.835
C3: O11 1.344, C17 1.509, O20 1.204
C7: C1 1.451, C13 1.339, H19 1.083
C8: H6 1.079, C14 1.332, H18 1.083
O11: C3 1.344, H4 0.965
C13: C7 1.339, H12 1.080, H16 1.081
C14: C8 1.332, H10 1.082, C17 1.492
C15: C1 1.343, S2 1.749, H9 1.083
C17: S2 1.835, C3 1.509, C14 1.492, H21 1.089
O20: C3 1.204

Double bonds: C1=C15, C3=O20, C7=C13, C8=C14

SMILES: C=C/C=C/S[C@H](C=C)C(=O)O

Atoms in the order of the SMILES: C13, C7, C1, C15, S2, C17, C14, C8, C3, O20, O11